Computed conformers (gas phase, atoms numbered as in the SMILES, hydrogens last, from a machine-learned potential, ±0.1 kcal/mol)

**N[C@@H]1C[C@H](Cc2ccccc2)CC[C@H]1C(=O)O**

conformer: shape | relative energy (kcal/mol)
- 1: H18-N1-C2-C3 48°; C3-C4-C5-C6 62°; C4-C5-C6-C7 74°; C13-C14-C15-O16 -18°; C14-C15-O17-H36 -5°; N1 on C2 equatorial; C5 on C4 equatorial; C15 on C14 equatorial; hydrogen bond O17-H···N1 1.73 Å | 0.00
- 2: H18-N1-C2-C3 48°; C3-C4-C5-C6 61°; C4-C5-C6-C7 68°; C13-C14-C15-O16 -19°; C14-C15-O17-H36 -5°; N1 on C2 equatorial; C5 on C4 equatorial; C15 on C14 equatorial; hydrogen bond O17-H···N1 1.73 Å | 0.02
- 3: H18-N1-C2-C3 -68°; C3-C4-C5-C6 176°; C4-C5-C6-C7 109°; C13-C14-C15-O16 -19°; C14-C15-O17-H36 -4°; N1 on C2 equatorial; C5 on C4 equatorial; C15 on C14 equatorial; hydrogen bond O17-H···N1 1.74 Å | 0.45
- 4: H18-N1-C2-C3 -166°; C3-C4-C5-C6 63°; C4-C5-C6-C7 73°; C13-C14-C15-O16 108°; C14-C15-O17-H36 179°; N1 on C2 equatorial; C5 on C4 equatorial; C15 on C14 equatorial | 0.50
- 5: H18-N1-C2-C3 -49°; C3-C4-C5-C6 173°; C4-C5-C6-C7 105°; C13-C14-C15-O16 109°; C14-C15-O17-H36 179°; N1 on C2 equatorial; C5 on C4 equatorial; C15 on C14 equatorial | 0.59

**CC#C[C@@]1(NC(=O)Nc2nnon2)CC[C@@]2(C#N)O[C@@H](F)[C@H]2SC1**

- 1: C3-C4-N5-C6 -58°; C4-N5-C6-O7 -4°; N5-C6-N8-C9 -1°; C6-N8-C9-N10 179°; hydrogen bond N5-H···N13 2.00 Å | 0.00
- 2: C3-C4-N5-C6 -64°; C4-N5-C6-O7 -3°; N5-C6-N8-C9 4°; C6-N8-C9-N10 177°; hydrogen bond N5-H···N13 1.98 Å | 0.09
- 3: C3-C4-N5-C6 61°; C4-N5-C6-O7 3°; N5-C6-N8-C9 9°; C6-N8-C9-N10 -14°; hydrogen bond N5-H···N10 2.02 Å | 0.90
- 4: C3-C4-N5-C6 61°; C4-N5-C6-O7 -1°; N5-C6-N8-C9 0°; C6-N8-C9-N10 -180°; hydrogen bond N5-H···N13 2.00 Å | 1.24
- 5: C3-C4-N5-C6 60°; C4-N5-C6-O7 -2°; N5-C6-N8-C9 2°; C6-N8-C9-N10 -7°; hydrogen bond N5-H···N10 2.00 Å | 2.63

**CC#C[C@@]1(NC(=O)Nc2nnon2)CC[C@@]2(C#N)O[C@H](F)[C@H]2SC1**

- 1: C3-C4-N5-C6 -179°; C4-N5-C6-O7 3°; N5-C6-N8-C9 3°; C6-N8-C9-N10 178°; hydrogen bond N5-H···N13 2.01 Å | 0.00
- 2: C3-C4-N5-C6 57°; C4-N5-C6-O7 5°; N5-C6-N8-C9 1°; C6-N8-C9-N10 -178°; hydrogen bond N5-H···N13 1.99 Å | 2.00
- 3: C3-C4-N5-C6 -57°; C4-N5-C6-O7 -4°; N5-C6-N8-C9 -1°; C6-N8-C9-N10 -179°; hydrogen bond N5-H···N13 2.00 Å | 2.84
- 4: C3-C4-N5-C6 56°; C4-N5-C6-O7 8°; N5-C6-N8-C9 1°; C6-N8-C9-N10 5°; hydrogen bond N5-H···N10 1.99 Å | 3.44

**CC#C[C@@]1(NC(=O)Nc2nnon2)CC[C@]2(C#N)O[C@@H](F)[C@H]2SC1**

- 1: C3-C4-N5-C6 58°; C4-N5-C6-O7 6°; N5-C6-N8-C9 -7°; C6-N8-C9-N10 -179°; hydrogen bond N5-H···N13 2.05 Å | 0.00
- 2: C3-C4-N5-C6 59°; C4-N5-C6-O7 11°; N5-C6-N8-C9 11°; C6-N8-C9-N10 -14°; hydrogen bond N5-H···N10 2.02 Å | 1.47
- 3: C3-C4-N5-C6 59°; C4-N5-C6-O7 10°; N5-C6-N8-C9 7°; C6-N8-C9-N10 -8°; hydrogen bond N5-H···N10 2.02 Å | 1.48
- 4: C3-C4-N5-C6 63°; C4-N5-C6-O7 163°; N5-C6-N8-C9 -179°; C6-N8-C9-N10 159° | 4.99

**O=CCC(=O)OC(=O)CBr**

- 1: O1-C2-C3-C4 -9°; C2-C3-C4-O5 -128°; C3-C4-O6-C7 23°; C4-O6-C7-O8 26°; O6-C7-C9-Br10 -170° | 0.00
- 2: O1-C2-C3-C4 135°; C2-C3-C4-O5 8°; C3-C4-O6-C7 -164°; C4-O6-C7-O8 -145°; O6-C7-C9-Br10 47° | 0.39
- 3: O1-C2-C3-C4 1°; C2-C3-C4-O5 -99°; C3-C4-O6-C7 -162°; C4-O6-C7-O8 -142°; O6-C7-C9-Br10 153° | 0.73
- 4: O1-C2-C3-C4 -141°; C2-C3-C4-O5 -30°; C3-C4-O6-C7 47°; C4-O6-C7-O8 15°; O6-C7-C9-Br10 79° | 0.89

**CN(C)[C@@H]1NC(=O)[C@@H]1CCl**

- 1: C1-N2-C4-N5 -176°; C6-C8-C9-Cl10 164° | 0.00
- 2: C1-N2-C4-N5 -165°; C6-C8-C9-Cl10 -173° | 1.02
- 3: C1-N2-C4-N5 -54°; C6-C8-C9-Cl10 78° | 2.14